Geometry and vibrations of C[Si](C)(C)[P@@H]CO, C4H13OPSi, computed (gas phase, Å, at the energy minimum)

Frequencies (harmonic, cm-1): 43, 101, 120, 154, 161, 170, 176, 187, 210, 214, 221, 289, 377, 439, 610, 638, 680, 686, 703, 710, 732, 770, 788, 864, 868, 872, 956, 1046, 1196, 1280, 1285, 1293, 1314, 1392, 1456, 1461, 1463, 1469, 1471, 1481, 1487, 2377, 3026, 3027, 3027, 3029, 3104, 3105, 3107, 3108, 3116, 3119, 3129, 3833
Zero-point energy: 102.8 kcal/mol
Entropy at 298.15 K (vibrations below 60 cm^-1 counted as 60): 443.7 J/(mol K)
Rotational constants (GHz): 2.204, 1.226, 1.081

20
C4H13OPSi
H -2.4236 0.5823 -0.0098
Si 0.0519 0.6554 0.1861
C 1.2763 -0.0135 1.4266
H -1.9207 0.9466 1.6390
C -1.6961 0.3336 0.7639
H 1.4973 -2.2875 -0.7949
H 2.3050 0.1585 1.1076
H -1.8246 -0.7123 1.0384
P 0.5608 -0.3001 -1.7984
H -1.3114 -2.3055 -0.8476
H 0.5711 -2.6881 -2.2333
C 0.5600 -2.0957 -1.3150
H -0.7447 -0.2659 -2.3489
H -0.3804 2.8848 -0.8160
H 0.0787 3.0297 0.8792
H 1.1409 0.4747 2.3934
H 1.3117 2.7243 -0.3495
C 0.2894 2.4943 -0.0485
O -0.4723 -2.5307 -0.4406
H 1.1307 -1.0848 1.5683